Vibrations of C[Si](C)(C)/C=C\C=N\C1CC1, C9H17NSi, calculated (isolated molecules, harmonic)

Frequencies (harmonic, cm-1): 29, 53, 63, 101, 134, 139, 155, 166, 179, 187, 196, 218, 228, 240, 390, 398, 428, 488, 586, 630, 677, 690, 701, 707, 728, 777, 785, 786, 831, 864, 865, 873, 880, 921, 984, 995, 1025, 1050, 1071, 1092, 1123, 1197, 1204, 1226, 1250, 1289, 1290, 1297, 1346, 1380, 1426, 1457, 1460, 1460, 1461, 1470, 1471, 1477, 1506, 1612, 1678, 3027, 3028, 3028, 3034, 3101, 3109, 3110, 3111, 3111, 3113, 3116, 3118, 3154, 3158, 3158, 3246, 3258
Zero-point energy: 624 kJ/mol
Entropy at 298.15 K (vibrations below 60 cm^-1 counted as 60): 507.0 J/(mol K)
Rotational constants (GHz): 2.135, 0.360, 0.351